Computed bond dissociation enthalpy by substituent (gas phase, 298.15 K, machine-learned potential, ±0.6 kcal/mol):

| substituent | molecule | product | bond dissociation enthalpy (kcal/mol) |
| --- | --- | --- | --- |
| H | O=C(NCC(F)(F)F)c1ccccc1 | [NH]C(=O)c1ccccc1 + [CH2]C(F)(F)F | 95.4 |
| vinyl | C=Cc1cccc(C(=O)NCC(F)(F)F)c1 | C=Cc1cccc(C([NH])=O)c1 + [CH2]C(F)(F)F | 95.4 |
| ethyl | CCc1cccc(C(=O)NCC(F)(F)F)c1 | CCc1cccc(C([NH])=O)c1 + [CH2]C(F)(F)F | 95.5 |
| isopropyl | CC(C)c1cccc(C(=O)NCC(F)(F)F)c1 | CC(C)c1cccc(C([NH])=O)c1 + [CH2]C(F)(F)F | 95.5 |
| methyl | Cc1cccc(C(=O)NCC(F)(F)F)c1 | Cc1cccc(C([NH])=O)c1 + [CH2]C(F)(F)F | 95.5 |
| fluoro | O=C(NCC(F)(F)F)c1cccc(F)c1 | [NH]C(=O)c1cccc(F)c1 + [CH2]C(F)(F)F | 95.5 |
| cyano | N#Cc1cccc(C(=O)NCC(F)(F)F)c1 | N#Cc1cccc(C([NH])=O)c1 + [CH2]C(F)(F)F | 95.5 |
| hydroxymethyl | O=C(NCC(F)(F)F)c1cccc(CO)c1 | [NH]C(=O)c1cccc(CO)c1 + [CH2]C(F)(F)F | 95.5 |
| mercapto | O=C(NCC(F)(F)F)c1cccc(S)c1 | [NH]C(=O)c1cccc(S)c1 + [CH2]C(F)(F)F | 95.6 |
| trifluoromethyl | O=C(NCC(F)(F)F)c1cccc(C(F)(F)F)c1 | [NH]C(=O)c1cccc(C(F)(F)F)c1 + [CH2]C(F)(F)F | 95.6 |
| methoxy | COc1cccc(C(=O)NCC(F)(F)F)c1 | COc1cccc(C([NH])=O)c1 + [CH2]C(F)(F)F | 95.6 |
| ethynyl | C#Cc1cccc(C(=O)NCC(F)(F)F)c1 | C#Cc1cccc(C([NH])=O)c1 + [CH2]C(F)(F)F | 95.6 |
| cyclopropyl | O=C(NCC(F)(F)F)c1cccc(C2CC2)c1 | [NH]C(=O)c1cccc(C2CC2)c1 + [CH2]C(F)(F)F | 95.6 |
| dimethylamino | CN(C)c1cccc(C(=O)NCC(F)(F)F)c1 | CN(C)c1cccc(C([NH])=O)c1 + [CH2]C(F)(F)F | 95.6 |
| hydroxy | O=C(NCC(F)(F)F)c1cccc(O)c1 | [NH]C(=O)c1cccc(O)c1 + [CH2]C(F)(F)F | 95.7 |
| aminomethyl | NCc1cccc(C(=O)NCC(F)(F)F)c1 | [NH]C(=O)c1cccc(CN)c1 + [CH2]C(F)(F)F | 95.8 |
| formyl | O=Cc1cccc(C(=O)NCC(F)(F)F)c1 | [NH]C(=O)c1cccc(C=O)c1 + [CH2]C(F)(F)F | 95.8 |
| nitro | O=C(NCC(F)(F)F)c1cccc([N+](=O)[O-])c1 | [NH]C(=O)c1cccc([N+](=O)[O-])c1 + [CH2]C(F)(F)F | 95.9 |
| methoxycarbonyl | COC(=O)c1cccc(C(=O)NCC(F)(F)F)c1 | COC(=O)c1cccc(C([NH])=O)c1 + [CH2]C(F)(F)F | 95.9 |
| methylsulfonyl | CS(=O)(=O)c1cccc(C(=O)NCC(F)(F)F)c1 | CS(=O)(=O)c1cccc(C([NH])=O)c1 + [CH2]C(F)(F)F | 96.1 |